Conformers, calculated (isolated molecules, atoms numbered as in the SMILES, hydrogens last, from a machine-learned potential, ±0.4 kJ/mol)

CC(C)(C)N1C[C@H](OC(F)(F)F)c2cncnc2C[C@H]1CN:

conformer	shape	ΔE (kJ/mol)
1	C1-C2-N5-C6 -49°; C6-C7-O8-C9 103°; C7-O8-C9-F10 -177°; C19-C20-C21-N22 -55°; C20-C21-N22-H42 -169°	0.0
2	C1-C2-N5-C6 76°; C6-C7-O8-C9 104°; C7-O8-C9-F10 -177°; C19-C20-C21-N22 -170°; C20-C21-N22-H42 -177°	1.6
3	C1-C2-N5-C6 -54°; C6-C7-O8-C9 102°; C7-O8-C9-F10 -57°; C19-C20-C21-N22 -54°; C20-C21-N22-H42 -57°	3.1
4	C1-C2-N5-C6 -179°; C6-C7-O8-C9 137°; C7-O8-C9-F10 57°; C19-C20-C21-N22 -172°; C20-C21-N22-H42 -60°	5.7
5	C1-C2-N5-C6 -173°; C6-C7-O8-C9 133°; C7-O8-C9-F10 57°; C19-C20-C21-N22 -167°; C20-C21-N22-H42 -174°	6.8

CC(C)(C)N1C[C@H](OC(F)(F)F)c2cncnc2C[C@@H]1CN:

conformer	shape	ΔE (kJ/mol)
1	C1-C2-N5-C6 170°; C6-C7-O8-C9 103°; C7-O8-C9-F10 -58°; C19-C20-C21-N22 55°; C20-C21-N22-H42 -76°	0.0
2	C1-C2-N5-C6 -173°; C6-C7-O8-C9 104°; C7-O8-C9-F10 -175°; C19-C20-C21-N22 -68°; C20-C21-N22-H42 -78°	3.0
3	C1-C2-N5-C6 -60°; C6-C7-O8-C9 99°; C7-O8-C9-F10 -177°; C19-C20-C21-N22 56°; C20-C21-N22-H42 -76°	7.0
4	C1-C2-N5-C6 -74°; C6-C7-O8-C9 105°; C7-O8-C9-F10 62°; C19-C20-C21-N22 64°; C20-C21-N22-H42 -162°	11.1
5	C1-C2-N5-C6 59°; C6-C7-O8-C9 -53°; C7-O8-C9-F10 -161°; C19-C20-C21-N22 55°; C20-C21-N22-H42 57°	19.0

CC(C)(C)N1C[C@H](S(N)(=O)=O)[C@]23CCNC[C@H]2S[C@H]13:

conformer	shape	ΔE (kJ/mol)
1	C1-C2-N5-C6 64°; C6-C7-S8-N9 180°; C7-S8-N9-H32 -128°	0.0
2	C1-C2-N5-C6 -69°; C6-C7-S8-N9 -171°; C7-S8-N9-H32 124°	0.4
3	C1-C2-N5-C6 -59°; C6-C7-S8-N9 -55°; C7-S8-N9-H32 -118°	0.8
4	C1-C2-N5-C6 174°; C6-C7-S8-N9 61°; C7-S8-N9-H32 114°	6.6
5	C1-C2-N5-C6 49°; C6-C7-S8-N9 76°; C7-S8-N9-H32 -125°	7.1

CC(C)(C)N1C[C@H]2[C@@H](NC[C@H]2[N+](=O)[O-])S1:

conformer	shape	ΔE (kJ/mol)
1	C1-C2-N5-C6 -55°; C10-C11-N12-O13 -144°	0.0
2	C1-C2-N5-C6 -64°; C10-C11-N12-O13 -146°	12.6

CC(C)(C)N1C[C@H]2[C@@H](NC[C@@H]2[N+](=O)[O-])S1:

conformer	shape	ΔE (kJ/mol)
1	C1-C2-N5-C6 67°; C10-C11-N12-O13 130°	0.0
2	C1-C2-N5-C6 -171°; C10-C11-N12-O13 -138°	4.5
3	C1-C2-N5-C6 67°; C10-C11-N12-O13 130°	5.2
4	C1-C2-N5-C6 56°; C10-C11-N12-O13 128°	12.4
5	C1-C2-N5-C6 55°; C10-C11-N12-O13 -135°	12.5

CC(C)(C)N1C[C@@H]2[C@@H](NC[C@H]2[N+](=O)[O-])S1:

conformer	shape	ΔE (kJ/mol)
1	C1-C2-N5-C6 -60°; C10-C11-N12-O13 -122°	0.0
2	C1-C2-N5-C6 57°; C10-C11-N12-O13 -23°	3.0
3	C1-C2-N5-C6 -178°; C10-C11-N12-O13 -127°	7.5
4	C1-C2-N5-C6 66°; C10-C11-N12-O13 67°	12.4
5	C1-C2-N5-C6 179°; C10-C11-N12-O13 164°	17.6